One bond to hydrogen stretched or pressed, calculated positions (nm) and forces (kJ/mol/nm, ±9). Atoms in the order of the SMILES, hydrogens last

molecule	bond	relaxed length (nm)	length (nm)	force on H, away from its neighbour (kJ/mol/nm)	energy above the relaxed shape (kJ/mol)
C=CC[C@H](C=C)N/C=C/CO	C5–H18	0.1084	0.1193	-2667	16.2

C=CC[C@H](C=C)N/C=C/CO:

atom x y z Fx Fy Fz
C1 -0.3710 0.0955 -0.1771 -8 10 3
C2 -0.2801 0.1219 -0.0835 -19 8 3
C3 -0.2182 0.0193 0.0060 21 9 21
C4 -0.0654 0.0112 -0.0075 -53 86 -52
C5 -0.0265 -0.0288 -0.1477 -766 1522 -1759
C6 0.0418 -0.1383 -0.1800 -22 57 -161
N7 -0.0149 -0.0750 0.0967 3 -17 -20
C8 0.1182 -0.0762 0.1331 36 12 -1
C9 0.2150 0.0072 0.0920 -14 -26 24
C10 0.3522 0.0006 0.1500 -15 20 -4
O11 0.3849 0.1161 0.2276 14 -14 -19
H12 -0.4056 -0.0055 -0.1945 -2 -10 -6
H13 -0.4132 0.1738 -0.2384 3 0 2
H14 -0.2474 0.2244 -0.0689 6 2 3
H15 -0.2610 -0.0790 -0.0153 -3 -11 -6
H16 -0.2400 0.0433 0.1103 1 2 -13
H17 -0.0252 0.1113 0.0120 -5 -10 -6
H18 -0.0639 0.0450 -0.2337 840 -1648 1921
H19 0.0786 -0.2063 -0.1046 1 0 34
H20 0.0639 -0.1614 -0.2832 0 -3 30
H21 -0.0634 -0.1624 0.1073 -7 -1 2
H22 0.1420 -0.1528 0.2061 -6 2 -1
H23 0.1958 0.0829 0.0173 3 10 -13
H24 0.4279 -0.0028 0.0719 6 1 2
H25 0.3623 -0.0900 0.2105 3 -7 4
H26 0.3104 0.1324 0.2857 -14 4 13